Calculated positions (Å), relaxed molecules. Atoms in the order of the SMILES, hydrogens last

## CN(C)/C(=C/CC#N)C1CC1

Positions:
C1 -1.829 0.781 1.559
N2 -1.049 1.022 0.355
C3 -1.798 1.754 -0.643
C4 -0.288 -0.059 -0.100
C5 -0.249 -0.433 -1.394
C6 0.650 -1.518 -1.920
C7 1.817 -0.975 -2.626
N8 2.731 -0.523 -3.172
C9 0.543 -0.745 0.938
C10 1.340 0.077 1.913
C11 2.048 -0.690 0.837
H12 -2.186 1.733 1.947
H13 -1.213 0.307 2.316
H14 -2.697 0.140 1.358
H15 -2.595 1.150 -1.100
H16 -2.255 2.617 -0.165
H17 -1.130 2.101 -1.427
H18 -0.858 0.070 -2.131
H19 0.106 -2.153 -2.621
H20 1.013 -2.157 -1.118
H21 0.134 -1.670 1.325
H22 1.277 1.148 1.803
H23 1.417 -0.282 2.928
H24 2.605 -1.570 1.118
H25 2.465 -0.125 0.016

Bonds of each atom but hydrogen, with their lengths:
C1: N2 1.455, H12 1.088, H13 1.085, H14 1.098
N2: C1 1.455, C3 1.447, C4 1.398
C3: N2 1.447, H15 1.099, H16 1.087, H17 1.087
C4: N2 1.398, C5 1.348, C9 1.496
C5: C4 1.348, C6 1.504, H18 1.080
C6: C5 1.504, C7 1.468, H19 1.091, H20 1.088
C7: C6 1.468, N8 1.157
N8: C7 1.157
C9: C4 1.496, C10 1.504, C11 1.509, H21 1.083
C10: C9 1.504, C11 1.499, H22 1.078, H23 1.079
C11: C9 1.509, C10 1.499, H24 1.079, H25 1.080

Double bond: C4=C5
Triple bond: C7#N8

Angles: C1–N2–C3 112°, C1–N2–C4 116°, C3–N2–C4 117°, N2–C4–C5 123°, N2–C4–C9 116°, C5–C4–C9 122°, C4–C5–C6 124°, C5–C6–C7 112°, C6–C7–N8 179°, C4–C9–C10 120°, C4–C9–C11 119°, C10–C9–C11 60°, C9–C10–C11 60°, C9–C11–C10 60°

## C#CCOC(=S)CCC#N

Positions:
C1 2.546 -3.119 -0.180
C2 2.251 -1.957 -0.283
C3 1.914 -0.550 -0.435
O4 0.718 -0.305 0.326
C5 0.219 0.925 0.295
S6 0.862 2.201 -0.488
C7 -1.073 0.981 1.068
C8 -2.260 1.253 0.137
C9 -2.402 0.204 -0.875
N10 -2.486 -0.636 -1.663
H11 2.797 -4.147 -0.090
H12 1.724 -0.294 -1.476
H13 2.710 0.096 -0.066
H14 -1.012 1.793 1.789
H15 -1.212 0.040 1.597
H16 -2.114 2.206 -0.370
H17 -3.181 1.309 0.714

Bonds of each atom but hydrogen, with their lengths:
C1: C2 1.203, H11 1.062
C2: C1 1.203, C3 1.455
C3: C2 1.455, O4 1.439, H12 1.089, H13 1.090
O4: C3 1.439, C5 1.328
C5: O4 1.328, S6 1.629, C7 1.507
S6: C5 1.629
C7: C5 1.507, C8 1.533, H14 1.088, H15 1.088
C8: C7 1.533, C9 1.464, H16 1.089, H17 1.088
C9: C8 1.464, N10 1.155
N10: C9 1.155

Double bond: C5=S6
Triple bonds: C1#C2, C9#N10

Angles: C1–C2–C3 179°, C2–C3–O4 108°, C3–O4–C5 117°, O4–C5–S6 126°, O4–C5–C7 110°, S6–C5–C7 124°, C5–C7–C8 111°, C7–C8–C9 112°, C8–C9–N10 178°

## O=C(O)CC[C@@H](F)S

Positions:
O1 0.092 1.955 -0.876
C2 1.025 1.391 -0.367
O3 2.299 1.790 -0.542
C4 0.944 0.188 0.531
C5 -0.477 -0.322 0.709
C6 -1.044 -0.931 -0.556
F7 -0.173 -1.927 -0.988
S8 -2.703 -1.583 -0.357
H9 2.266 2.565 -1.118
H10 1.373 0.473 1.491
H11 1.593 -0.586 0.122
H12 -1.135 0.488 1.019
H13 -0.487 -1.084 1.491
H14 -1.111 -0.193 -1.353
H15 -2.461 -2.223 0.793

Bonds of each atom but hydrogen, with their lengths:
O1: C2 1.203
C2: O1 1.203, O3 1.346, C4 1.503
O3: C2 1.346, H9 0.966
C4: C2 1.503, C5 1.520, H10 1.089, H11 1.090
C5: C4 1.520, C6 1.514, H12 1.089, H13 1.092
C6: C5 1.514, F7 1.392, S8 1.794, H14 1.088
F7: C6 1.392
S8: C6 1.794, H15 1.338

Double bond: O1=C2

Angles: O1–C2–O3 123°, O1–C2–C4 126°, O3–C2–C4 111°, C2–C4–C5 113°, C4–C5–C6 113°, C5–C6–F7 108°, C5–C6–S8 114°, F7–C6–S8 111°

## O=CNC(=O)NOC(F)(F)F

Positions:
O1 -1.020 0.905 -2.205
C2 -0.625 -0.206 -2.482
N3 -0.121 -1.113 -1.589
C4 -0.010 -1.000 -0.187
O5 0.257 -1.954 0.489
N6 -0.162 0.295 0.259
O7 -0.451 0.371 1.621
C8 0.599 0.956 2.280
F9 0.264 0.969 3.552
F10 0.803 2.202 1.869
F11 1.726 0.287 2.124
H12 -0.639 -0.599 -3.505
H13 0.116 -2.031 -1.925
H14 -0.738 0.916 -0.300

Bonds of each atom but hydrogen, with their lengths:
O1: C2 1.211
C2: O1 1.211, N3 1.369, H12 1.096
N3: C2 1.369, C4 1.411, H13 1.006
C4: N3 1.411, O5 1.199, N6 1.378
O5: C4 1.199
N6: C4 1.378, O7 1.394, H14 1.015
O7: N6 1.394, C8 1.371
C8: O7 1.371, F9 1.315, F10 1.328, F11 1.320
F9: C8 1.315
F10: C8 1.328
F11: C8 1.320

Double bonds: O1=C2, C4=O5

Angles: O1–C2–N3 125°, C2–N3–C4 129°, N3–C4–O5 121°, N3–C4–N6 113°, O5–C4–N6 126°, C4–N6–O7 113°, N6–O7–C8 110°, O7–C8–F9 106°, O7–C8–F10 112°, O7–C8–F11 112°, F9–C8–F10 109°, F9–C8–F11 110°, F10–C8–F11 108°

## C/C(Br)=N/O

Positions:
C1 -0.463 0.962 0.865
C2 -0.147 -0.230 0.032
Br3 -1.204 -1.772 0.337
N4 0.787 -0.189 -0.825
O5 0.967 -1.375 -1.523
H6 -1.495 1.268 0.701
H7 0.208 1.773 0.599
H8 -0.349 0.721 1.921
H9 1.698 -1.158 -2.108

Bonds of each atom but hydrogen, with their lengths:
C1: C2 1.488, H6 1.089, H7 1.086, H8 1.089
C2: C1 1.488, Br3 1.894, N4 1.268
Br3: C2 1.894
N4: C2 1.268, O5 1.388
O5: N4 1.388, H9 0.961

Double bond: C2=N4

Angles: C1–C2–Br3 116°, C1–C2–N4 121°, Br3–C2–N4 123°, C2–N4–O5 114°

## C=C(C)[C@@H](Br)CO

Positions:
C1 0.424 -1.415 -1.560
C2 0.393 -0.729 -0.414
C3 1.564 -0.670 0.522
C4 -0.841 0.034 -0.053
Br5 -1.706 -0.808 1.515
C6 -0.603 1.494 0.288
O7 -1.799 2.203 0.506
H8 -0.433 -1.448 -2.219
H9 1.307 -1.962 -1.860
H10 1.264 -0.948 1.532
H11 1.978 0.338 0.571
H12 2.350 -1.344 0.193
H13 -1.592 -0.047 -0.834
H14 -0.120 1.959 -0.572
H15 0.070 1.570 1.145
H16 -2.256 1.777 1.237

Bonds of each atom but hydrogen, with their lengths:
C1: C2 1.336, H8 1.082, H9 1.081
C2: C1 1.336, C3 1.500, C4 1.495
C3: C2 1.500, H10 1.090, H11 1.091, H12 1.086
C4: C2 1.495, Br5 1.979, C6 1.518, H13 1.087
Br5: C4 1.979
C6: C4 1.518, O7 1.407, H14 1.090, H15 1.092
O7: C6 1.407, H16 0.962

Double bond: C1=C2

Angles: C1–C2–C3 122°, C1–C2–C4 119°, C3–C2–C4 118°, C2–C4–Br5 110°, C2–C4–C6 115°, Br5–C4–C6 107°, C4–C6–O7 113°